Conformers, computed (gas phase, atoms numbered as in the SMILES, hydrogens last, ±0.1 kcal/mol):

C/C=N\C(=O)CBr:

conformer	shape	energy above the lowest (kcal/mol)
1	C2-N3-C4-O5 -73°; N3-C4-C6-Br7 -68°	0.00
2	C2-N3-C4-O5 -70°; N3-C4-C6-Br7 -175°	2.12
3	C2-N3-C4-O5 64°; N3-C4-C6-Br7 -82°	2.76

C=C[C@H](CF)OC/C=C/CC(C)=O:

conformer	shape	energy above the lowest (kcal/mol)
1	C1-C2-C3-C4 -117°; C2-C3-C4-F5 63°; C2-C3-O6-C7 -70°; C3-O6-C7-C8 178°; O6-C7-C8-C9 124°	0.00
2	C1-C2-C3-C4 121°; C2-C3-C4-F5 168°; C2-C3-O6-C7 -155°; C3-O6-C7-C8 64°; O6-C7-C8-C9 -123°	0.17
3	C1-C2-C3-C4 -118°; C2-C3-C4-F5 64°; C2-C3-O6-C7 -68°; C3-O6-C7-C8 -173°; O6-C7-C8-C9 -122°	0.31
4	C1-C2-C3-C4 -119°; C2-C3-C4-F5 -54°; C2-C3-O6-C7 -69°; C3-O6-C7-C8 180°; O6-C7-C8-C9 -2°	0.38
5	C1-C2-C3-C4 -119°; C2-C3-C4-F5 62°; C2-C3-O6-C7 -72°; C3-O6-C7-C8 179°; O6-C7-C8-C9 0°	0.77

CN[C@](N)(C(=O)c1cn[nH]n1)c1nncc(C(=O)OC)n1:

conformer	shape	energy above the lowest (kcal/mol)
1	C1-N2-C3-N4 -79°; N2-C3-N4-H26 98°; N2-C3-C5-O6 4°; C3-C5-C7-C8 -165°; N2-C3-C12-N13 -103°	0.00
2	C1-N2-C3-N4 76°; N2-C3-N4-H26 24°; N2-C3-C5-O6 106°; C3-C5-C7-C8 178°; N2-C3-C12-N13 -14°; hydrogen bond N4-H···O6 2.14 Å	0.56
3	C1-N2-C3-N4 -78°; N2-C3-N4-H26 -33°; N2-C3-C5-O6 -3°; C3-C5-C7-C8 -9°; N2-C3-C12-N13 -108°	1.10
4	C1-N2-C3-N4 -176°; N2-C3-N4-H26 54°; N2-C3-C5-O6 7°; C3-C5-C7-C8 179°; N2-C3-C12-N13 -86°	1.12
5	C1-N2-C3-N4 50°; N2-C3-N4-H26 170°; N2-C3-C5-O6 -2°; C3-C5-C7-C8 -178°; N2-C3-C12-N13 -104°	1.73

O=C(/C=C/CS)CF:

conformer	shape	energy above the lowest (kcal/mol)
1	O1-C2-C3-C4 1°; C3-C4-C5-S6 -116°; C4-C5-S6-H13 59°; O1-C2-C7-F8 -179°	0.00
2	O1-C2-C3-C4 0°; C3-C4-C5-S6 1°; C4-C5-S6-H13 67°; O1-C2-C7-F8 -178°	0.84
3	O1-C2-C3-C4 2°; C3-C4-C5-S6 -112°; C4-C5-S6-H13 -64°; O1-C2-C7-F8 179°	0.91
4	O1-C2-C3-C4 -168°; C3-C4-C5-S6 -115°; C4-C5-S6-H13 60°; O1-C2-C7-F8 -145°	1.04
5	O1-C2-C3-C4 2°; C3-C4-C5-S6 -114°; C4-C5-S6-H13 -161°; O1-C2-C7-F8 178°	1.48